Computed electron affinities of radicals (gas phase, 298.15 K, ±0.02 eV):

radical,anion,electron affinity (eV)
C1=Cc2cc3ncncc3cc2[N]1,c1ncc2cc3[n-]ccc3cc2n1,2.865
C1=Cc2cncnc2[N]1,c1ncc2cc[n-]c2n1,3.062
C1=N[N]c2ncncc21,c1ncc2cn[n-]c2n1,3.523
C1=N[N]c2c1cnc1cncnc21,c1ncc2ncc3cn[n-]c3c2n1,3.890
c1ncc2c(n1)=N[N]N=2,c1ncc2n[n-]nc2n1,4.236